**Electron affinities of radicals (computed, isolated molecules, 298.15 K, machine-learned potential, ±0.6 kcal/mol)**

radical	anion	electron affinity (kcal/mol)
[NH]CNC(=O)c1cccc([N+](=O)[O-])c1	[NH-]CNC(=O)c1cccc([N+](=O)[O-])c1	40.9
O=C([C]1CCC(O)(C(=O)O)C1)C1CNCS1	O=C([C-]1CCC(O)(C(=O)O)C1)C1CNCS1	47.9
O=C([C]1CNCS1)C1CCC(O)(C(=O)O)C1	O=C([C-]1CNCS1)C1CCC(O)(C(=O)O)C1	47.9
Cc1cccc(C#COC(=O)c2ccccc2)c1CC(O)[S]	Cc1cccc(C#COC(=O)c2ccccc2)c1CC(O)[S-]	60.1
NC[N]C(=O)c1cccc([N+](=O)[O-])c1	NC[N-]C(=O)c1cccc([N+](=O)[O-])c1	79.9
[O]C(=O)C1(O)CCC(C(=O)C2CNCS2)C1	O=C(C1CCC(O)(C(=O)[O-])C1)C1CNCS1	94.9